# Conformers, calculated (gas phase, atoms numbered as in the SMILES, hydrogens last, ±0.1 kcal/mol)

## c1coc(O[C@H]2C[C@H]3CC[C@@H]4CCCC[C@]432)c1

conformer: shape, relative energy (kcal/mol)
1: O3-C4-O5-C6 -177°; C4-O5-C6-C7 159°; C10 on C11 equatorial; C6 on C16 axial; C8 on C16 equatorial, 0.00
2: O3-C4-O5-C6 175°; C4-O5-C6-C7 78°, 0.36
3: O3-C4-O5-C6 14°; C4-O5-C6-C7 159°; C10 on C11 equatorial; C6 on C16 axial; C8 on C16 equatorial, 0.88
4: O3-C4-O5-C6 180°; C4-O5-C6-C7 149°, 1.22
5: O3-C4-O5-C6 42°; C4-O5-C6-C7 58°, 1.41

## c1coc(O[C@H]2C[C@H]3CC[C@@H]4CCCC[C@@]432)c1

1: O3-C4-O5-C6 178°; C4-O5-C6-C7 173°; C10 on C11 equatorial; C6 on C16 equatorial; C8 on C16 axial, 0.00
2: O3-C4-O5-C6 180°; C4-O5-C6-C7 73°; C10 on C11 equatorial; C6 on C16 equatorial; C8 on C16 axial, 0.05
3: O3-C4-O5-C6 -9°; C4-O5-C6-C7 -178°; C10 on C11 equatorial; C6 on C16 equatorial; C8 on C16 axial, 0.55
4: O3-C4-O5-C6 -178°; C4-O5-C6-C7 74°; C10 on C11 axial; C6 on C16 axial; C8 on C16 equatorial, 1.02

## c1coc(O[C@H]2C[C@@H]3CC[C@H]4CCCC[C@]432)c1

1: O3-C4-O5-C6 180°; C4-O5-C6-C7 77°; C10 on C11 axial; C6 on C16 axial; C8 on C16 equatorial, 0.00
2: O3-C4-O5-C6 -36°; C4-O5-C6-C7 180°; C10 on C11 axial; C6 on C16 axial; C8 on C16 equatorial, 0.50
3: O3-C4-O5-C6 174°; C4-O5-C6-C7 172°, 0.81
4: O3-C4-O5-C6 176°; C4-O5-C6-C7 179°, 0.81
5: O3-C4-O5-C6 42°; C4-O5-C6-C7 64°; C10 on C11 axial; C6 on C16 axial; C8 on C16 equatorial, 1.14